**Calculated electron affinities of radicals (isolated molecules, 298.15 K, ±0.5 kcal/mol)**

radical: anion | electron affinity (kcal/mol)
[CH2]C(=O)C1CCN(F)CC1: [CH2-]C(=O)C1CCN(F)CC1 | 49.7
CC(=O)[C]1CCN(F)CC1: CC(=O)[C-]1CCN(F)CC1 | 43.2
O=C[C](O)C(O)c1ccc(F)cc1: O=C[C-](O)C(O)c1ccc(F)cc1 | 47.4
[O]C(C=O)C(O)c1ccc(F)cc1: O=CC([O-])C(O)c1ccc(F)cc1 | 77.9
[O]C(c1ccc(F)cc1)C(O)C=O: O=CC(O)C([O-])c1ccc(F)cc1 | 76.6
[CH2]C(=O)OCOC(=O)c1cccc(Cl)c1: [CH2-]C(=O)OCOC(=O)c1cccc(Cl)c1 | 52.7
O=C([CH]O)OCc1ccccc1: O=C([CH-]O)OCc1ccccc1 | 31.9
[O]CC(=O)OCc1ccccc1: O=C(C[O-])OCc1ccccc1 | 58.9
[NH]CCNCC(=O)O: [NH-]CCNCC(=O)O | 36.7
NCCN[CH]C(=O)O: NCCN[CH-]C(=O)O | 31.8